Bonds broken and formed, calculated (isolated molecules, 298.15 K, bond dissociation enthalpies in kcal/mol, ±0.6 kcal/mol):

N#Cc1ccc(C=CC(O)B(O)O)cc1 + chloromethane (CCl) -> methane (C) + N#Cc1ccc(C=CC(O)B(O)O)c(Cl)c1
Broken: H-C in N#Cc1ccc(C=CC(O)B(O)O)cc1 113.6, C-Cl in chloromethane (CCl) 83.6
Formed: H-C in methane (C) 104.7, C-Cl in N#Cc1ccc(C=CC(O)B(O)O)c(Cl)c1 96.0
ΔH = 197.2 - 200.7 = -3.5 kcal/mol

N#Cc1ccc(C=CC(O)CN)cc1 + methane (C) -> Cc1ccc(C=CC(O)CN)cc1 + hydrogen cyanide (C#N)
Broken: C-C in N#Cc1ccc(C=CC(O)CN)cc1 134.5, C-H in methane (C) 104.7
Formed: C-C in Cc1ccc(C=CC(O)CN)cc1 103.5, C-H in hydrogen cyanide (C#N) 126.3
ΔH = 239.2 - 229.8 = 9.4 kcal/mol